A relaxed molecule, calculated positions (pm). Atoms in no particular order

C1: at (-165.1, 56.2, 15.1)
F2: at (-228.5, 134.4, -72.6)
H3: at (1.9, -127.7, 112.2)
F4: at (-216.9, -66.2, 5.4)
N5: at (21.4, -1.8, -138.4)
H6: at (3.4, 26.5, -233.4)
H7: at (21.8, 157.7, 6.4)
C8: at (-16.1, 57.2, -11.5)
F9: at (-190.5, 102.1, 137.6)
C10: at (176.4, -13.2, 139.1)
C11: at (63.7, -56.0, 58.6)
C12: at (98.0, -102.7, -86.5)
O13: at (163.9, -189.8, -133.9)
N14: at (266.5, 23.4, 201.7)

Bonds of each atom but hydrogen, with their lengths:
C1: F2 133.5, F4 133.3, C8 151.4, F9 133.3
F2: C1 133.5
F4: C1 133.3
N5: H6 100.7, C8 144.9, C12 136.9
C8: C1 151.4, N5 144.9, H7 108.9, C11 155.2
F9: C1 133.3
C10: C11 145.0, N14 115.7
C11: H3 108.8, C8 155.2, C10 145.0, C12 156.2
C12: N5 136.9, C11 156.2, O13 119.1
O13: C12 119.1
N14: C10 115.7

Double bond: C12=O13
Triple bond: C10#N14

SMILES: N#C[C@@H]1C(=O)N[C@H]1C(F)(F)F

Atoms in the order of the SMILES: N14, C10, C11, C12, O13, N5, C8, C1, F4, F9, F2